## Calculated heats of reaction (gas phase, 298.15 K, ±0.6 kcal/mol)

reaction	heat of reaction (kcal/mol)	Gibbs energy of reaction (kcal/mol)
O=CN1CC(O)CC1=O -> O=CN1C=CCC1=O + O	9.0	-2.2